Bond dissociation enthalpy by substituent (calculated, gas phase, 298.15 K, ±0.5 kcal/mol)

| substituent | molecule | product | bond dissociation enthalpy (kcal/mol) |
| --- | --- | --- | --- |
| vinyl | C=CC(O)C(=O)OC[N+](=O)[O-] | C=C[C](O)C(=O)OC[N+](=O)[O-] + [H] | 72.1 |
| ethynyl | C#CC(O)C(=O)OC[N+](=O)[O-] | C#C[C](O)C(=O)OC[N+](=O)[O-] + [H] | 74.8 |
| amino | NC(O)C(=O)OC[N+](=O)[O-] | N[C](O)C(=O)OC[N+](=O)[O-] + [H] | 75.6 |
| phenyl | O=C(OC[N+](=O)[O-])C(O)c1ccccc1 | O=C(OC[N+](=O)[O-])[C](O)c1ccccc1 + [H] | 76.1 |
| carbamoyl | NC(=O)C(O)C(=O)OC[N+](=O)[O-] | NC(=O)[C](O)C(=O)OC[N+](=O)[O-] + [H] | 77.8 |
| acetyl | CC(=O)C(O)C(=O)OC[N+](=O)[O-] | CC(=O)[C](O)C(=O)OC[N+](=O)[O-] + [H] | 78.5 |
| cyano | N#CC(O)C(=O)OC[N+](=O)[O-] | N#C[C](O)C(=O)OC[N+](=O)[O-] + [H] | 78.5 |
| dimethylamino | CN(C)C(O)C(=O)OC[N+](=O)[O-] | CN(C)[C](O)C(=O)OC[N+](=O)[O-] + [H] | 79.0 |
| cyclopropyl | O=C(OC[N+](=O)[O-])C(O)C1CC1 | O=C(OC[N+](=O)[O-])[C](O)C1CC1 + [H] | 79.4 |
| mercapto | O=C(OC[N+](=O)[O-])C(O)S | O=C(OC[N+](=O)[O-])[C](O)S + [H] | 81.2 |
| methyl | CC(O)C(=O)OC[N+](=O)[O-] | C[C](O)C(=O)OC[N+](=O)[O-] + [H] | 81.2 |
| hydroxy | O=C(OC[N+](=O)[O-])C(O)O | O=C(OC[N+](=O)[O-])[C](O)O + [H] | 81.6 |
| tert-butyl | CC(C)(C)C(O)C(=O)OC[N+](=O)[O-] | CC(C)(C)[C](O)C(=O)OC[N+](=O)[O-] + [H] | 83.5 |
| methoxycarbonyl | COC(=O)C(O)C(=O)OC[N+](=O)[O-] | COC(=O)[C](O)C(=O)OC[N+](=O)[O-] + [H] | 83.7 |
| carboxy | O=C(O)C(O)C(=O)OC[N+](=O)[O-] | O=C(O)[C](O)C(=O)OC[N+](=O)[O-] + [H] | 84.0 |
| hydroxymethyl | O=C(OC[N+](=O)[O-])C(O)CO | O=C(OC[N+](=O)[O-])[C](O)CO + [H] | 85.6 |
| trifluoromethyl | O=C(OC[N+](=O)[O-])C(O)C(F)(F)F | O=C(OC[N+](=O)[O-])[C](O)C(F)(F)F + [H] | 87.6 |
| nitro | O=C(OC[N+](=O)[O-])C(O)[N+](=O)[O-] | O=C(OC[N+](=O)[O-])[C](O)[N+](=O)[O-] + [H] | 88.3 |
| bromo | O=C(OC[N+](=O)[O-])C(O)Br | O=C(OC[N+](=O)[O-])[C](O)Br + [H] | 89.6 |
| acetoxy | CC(=O)OC(O)C(=O)OC[N+](=O)[O-] | CC(=O)O[C](O)C(=O)OC[N+](=O)[O-] + [H] | 89.6 |

| substituent | molecule | product | bond dissociation enthalpy (kcal/mol) |
| --- | --- | --- | --- |
| benzyl | c1ccc(CCOCC2CC2)cc1 | [CH](OCCc1ccccc1)C1CC1 + [H] | 93.2 |
| amino | NCOCC1CC1 | NCO[CH]C1CC1 + [H] | 93.3 |
| tert-butyl | CC(C)(C)COCC1CC1 | CC(C)(C)CO[CH]C1CC1 + [H] | 93.3 |
| isopropyl | CC(C)COCC1CC1 | CC(C)CO[CH]C1CC1 + [H] | 93.3 |
| H | methoxymethylcyclopropane, COCC1CC1 | CO[CH]C1CC1 + [H] | 93.4 |
| 4-methylphenyl | Cc1ccc(COCC2CC2)cc1 | Cc1ccc(CO[CH]C2CC2)cc1 + [H] | 93.9 |
| methylthio | CSCOCC1CC1 | CSCO[CH]C1CC1 + [H] | 93.9 |
| acetyl | CC(=O)COCC1CC1 | CC(=O)CO[CH]C1CC1 + [H] | 94.0 |
| methoxy | COCOCC1CC1 | COCO[CH]C1CC1 + [H] | 94.1 |
| hydroxymethyl | OCCOCC1CC1 | OCCO[CH]C1CC1 + [H] | 94.2 |
| phenyl | c1ccc(COCC2CC2)cc1 | [CH](OCc1ccccc1)C1CC1 + [H] | 94.2 |
| carbamoyl | NC(=O)COCC1CC1 | NC(=O)CO[CH]C1CC1 + [H] | 94.6 |
| formyl | O=CCOCC1CC1 | O=CCO[CH]C1CC1 + [H] | 94.8 |
| carboxy | O=C(O)COCC1CC1 | O=C(O)CO[CH]C1CC1 + [H] | 94.9 |
| mercapto | SCOCC1CC1 | SCO[CH]C1CC1 + [H] | 95.1 |
| acetoxy | CC(=O)OCOCC1CC1 | CC(=O)OCO[CH]C1CC1 + [H] | 95.2 |
| nitro | O=[N+]([O-])COCC1CC1 | O=[N+]([O-])CO[CH]C1CC1 + [H] | 95.5 |
| methylsulfonyl | CS(=O)(=O)COCC1CC1 | CS(=O)(=O)CO[CH]C1CC1 + [H] | 95.7 |
| cyano | N#CCOCC1CC1 | N#CCO[CH]C1CC1 + [H] | 95.8 |
| chloro | ClCOCC1CC1 | ClCO[CH]C1CC1 + [H] | 95.9 |

| substituent | molecule | product | bond dissociation enthalpy (kcal/mol) |
| --- | --- | --- | --- |
| methylthio | CSc1ccc2ccccc2c1 | CSc1ccc2ccc[c]c2c1 + [H] | 111.8 |
| formyl | O=Cc1ccc2ccccc2c1 | O=Cc1ccc2ccc[c]c2c1 + [H] | 112.5 |
| hydroxy | Oc1ccc2ccccc2c1 | Oc1ccc2ccc[c]c2c1 + [H] | 112.5 |
| dimethylamino | CN(C)c1ccc2ccccc2c1 | CN(C)c1ccc2ccc[c]c2c1 + [H] | 112.7 |
| tert-butyl | CC(C)(C)c1ccc2ccccc2c1 | CC(C)(C)c1ccc2ccc[c]c2c1 + [H] | 113.0 |
| methoxy | COc1ccc2ccccc2c1 | COc1ccc2ccc[c]c2c1 + [H] | 113.0 |
| ethyl | CCc1ccc2ccccc2c1 | CCc1ccc2ccc[c]c2c1 + [H] | 113.0 |
| isopropyl | CC(C)c1ccc2ccccc2c1 | CC(C)c1ccc2ccc[c]c2c1 + [H] | 113.0 |
| cyclopropyl | c1ccc2cc(C3CC3)ccc2c1 | [c]1cccc2ccc(C3CC3)cc12 + [H] | 113.0 |
| H | naphthalene, c1ccc2ccccc2c1 | [c]1cccc2ccccc12 + [H] | 113.0 |
| phenyl | c1ccc(-c2ccc3ccccc3c2)cc1 | [c]1cccc2ccc(-c3ccccc3)cc12 + [H] | 113.1 |
| vinyl | C=Cc1ccc2ccccc2c1 | C=Cc1ccc2ccc[c]c2c1 + [H] | 113.1 |
| mercapto | Sc1ccc2ccccc2c1 | Sc1ccc2ccc[c]c2c1 + [H] | 113.1 |
| acetyl | CC(=O)c1ccc2ccccc2c1 | CC(=O)c1ccc2ccc[c]c2c1 + [H] | 113.1 |
| acetoxy | CC(=O)Oc1ccc2ccccc2c1 | CC(=O)Oc1ccc2ccc[c]c2c1 + [H] | 113.2 |
| methoxycarbonyl | COC(=O)c1ccc2ccccc2c1 | COC(=O)c1ccc2ccc[c]c2c1 + [H] | 113.3 |
| trifluoromethyl | FC(F)(F)c1ccc2ccccc2c1 | FC(F)(F)c1ccc2ccc[c]c2c1 + [H] | 113.4 |
| methylsulfonyl | CS(=O)(=O)c1ccc2ccccc2c1 | CS(=O)(=O)c1ccc2ccc[c]c2c1 + [H] | 113.5 |
| cyano | N#Cc1ccc2ccccc2c1 | N#Cc1ccc2ccc[c]c2c1 + [H] | 113.5 |
| nitro | O=[N+]([O-])c1ccc2ccccc2c1 | O=[N+]([O-])c1ccc2ccc[c]c2c1 + [H] | 113.7 |